Conformers, computed (isolated molecules, atoms numbered as in the SMILES, hydrogens last, from a machine-learned potential, ±0.1 kcal/mol)

C[C@](CF)(CNO)[C@H]1CCC[C@]1(NO)C(=O)CC(=O)N1CCCC1

conformer: shape | energy above the lowest (kcal/mol)
1: C1-C2-C3-F4 -45°; C1-C2-C5-N6 62°; C2-C5-N6-O7 88°; C5-N6-O7-H33 -108°; C1-C2-C8-C9 -42°; hydrogen bond O14-H···O19 1.80 Å | 0.00
2: C1-C2-C3-F4 -53°; C1-C2-C5-N6 -47°; C2-C5-N6-O7 -168°; C5-N6-O7-H33 105°; C1-C2-C8-C9 -42°; hydrogen bond O7-H···O16 2.21 Å; hydrogen bond O14-H···O16 2.05 Å | 1.59
3: C1-C2-C3-F4 -172°; C1-C2-C5-N6 55°; C2-C5-N6-O7 97°; C5-N6-O7-H33 -131°; C1-C2-C8-C9 54°; hydrogen bond O14-H···O19 1.75 Å | 2.56
4: C1-C2-C3-F4 -46°; C1-C2-C5-N6 94°; C2-C5-N6-O7 -77°; C5-N6-O7-H33 104°; C1-C2-C8-C9 70°; hydrogen bond N13-H···O19 2.11 Å | 3.05
5: C1-C2-C3-F4 75°; C1-C2-C5-N6 57°; C2-C5-N6-O7 88°; C5-N6-O7-H33 -135°; C1-C2-C8-C9 69° | 3.46

C[C@](CF)(CNO)[C@@H]1CCC[C@]1(NO)C(=O)CC(=O)N1CCCC1

1: C1-C2-C3-F4 -55°; C1-C2-C5-N6 -68°; C2-C5-N6-O7 -161°; C5-N6-O7-H33 -134°; C1-C2-C8-C9 -57°; hydrogen bond N13-H···O19 2.20 Å; hydrogen bond O14-H···O7 1.95 Å | 0.00
2: C1-C2-C3-F4 -56°; C1-C2-C5-N6 42°; C2-C5-N6-O7 171°; C5-N6-O7-H33 128°; C1-C2-C8-C9 -59°; hydrogen bond O14-H···O19 1.77 Å | 2.23
3: C1-C2-C3-F4 66°; C1-C2-C5-N6 50°; C2-C5-N6-O7 -178°; C5-N6-O7-H33 75°; C1-C2-C8-C9 -172°; hydrogen bond O7-H···O19 2.06 Å | 3.19
4: C1-C2-C3-F4 58°; C1-C2-C5-N6 50°; C2-C5-N6-O7 -92°; C5-N6-O7-H33 125°; C1-C2-C8-C9 179° | 3.74
5: C1-C2-C3-F4 -56°; C1-C2-C5-N6 53°; C2-C5-N6-O7 172°; C5-N6-O7-H33 128°; C1-C2-C8-C9 -74° | 4.30

C[C@](CF)(CNO)[C@@H]1CCC[C@@]1(NO)C(=O)CC(=O)N1CCCC1

1: C1-C2-C3-F4 44°; C1-C2-C5-N6 -88°; C2-C5-N6-O7 177°; C5-N6-O7-H33 156°; C1-C2-C8-C9 -74°; hydrogen bond O7-H···O19 1.76 Å | 0.00
2: C1-C2-C3-F4 67°; C1-C2-C5-N6 -165°; C2-C5-N6-O7 -83°; C5-N6-O7-H33 119°; C1-C2-C8-C9 -47°; hydrogen bond N6-H···O19 2.11 Å | 0.36
3: C1-C2-C3-F4 -180°; C1-C2-C5-N6 -65°; C2-C5-N6-O7 -87°; C5-N6-O7-H33 -127°; C1-C2-C8-C9 166°; hydrogen bond N13-H···O7 1.99 Å; hydrogen bond O14-H···O16 2.20 Å | 5.26
4: C1-C2-C3-F4 -48°; C1-C2-C5-N6 -33°; C2-C5-N6-O7 -54°; C5-N6-O7-H33 -138°; C1-C2-C8-C9 -49°; hydrogen bond O14-H···O16 2.17 Å | 9.16
5: C1-C2-C3-F4 -180°; C1-C2-C5-N6 32°; C2-C5-N6-O7 56°; C5-N6-O7-H33 123°; C1-C2-C8-C9 168°; hydrogen bond O14-H···O16 2.01 Å | 10.34

C[C@H](CF)[C@@]1(C=O)C[C@H](C(=O)Oc2cnon2)C[C@@H]1NN

1: C1-C2-C3-F4 -66°; C1-C2-C5-C6 -71°; C2-C5-C6-O7 132°; C8-C9-C10-O11 -135°; C9-C10-O12-C13 -170° | 0.00
2: C1-C2-C3-F4 161°; C1-C2-C5-C6 -68°; C2-C5-C6-O7 131°; C8-C9-C10-O11 -134°; C9-C10-O12-C13 -171° | 0.67
3: C1-C2-C3-F4 -66°; C1-C2-C5-C6 -79°; C2-C5-C6-O7 -133°; C8-C9-C10-O11 6°; C9-C10-O12-C13 174°; hydrogen bond N20-H···O7 2.25 Å | 2.32
4: C1-C2-C3-F4 -51°; C1-C2-C5-C6 -159°; C2-C5-C6-O7 -1°; C8-C9-C10-O11 -119°; C9-C10-O12-C13 -178° | 2.76
5: C1-C2-C3-F4 -68°; C1-C2-C5-C6 -73°; C2-C5-C6-O7 -12°; C8-C9-C10-O11 -97°; C9-C10-O12-C13 -176° | 3.14

C[C@H](CF)[C@]1(S(C)(=O)=O)CC[C@](N)([Si](C)(C)C)C1

1: C1-C2-C3-F4 -66°; C1-C2-C5-S6 174°; C2-C5-S6-C7 -82°; C11-C12-N13-H32 69°; C11-C12-Si14-C15 -66°; hydrogen bond N13-H···O9 2.20 Å | 0.00
2: C1-C2-C3-F4 -59°; C1-C2-C5-S6 -68°; C2-C5-S6-C7 -58°; C11-C12-N13-H32 66°; C11-C12-Si14-C15 52°; hydrogen bond N13-H···O9 2.15 Å | 0.72
3: C1-C2-C3-F4 73°; C1-C2-C5-S6 64°; C2-C5-S6-C7 -76°; C11-C12-N13-H32 -174°; C11-C12-Si14-C15 -64°; hydrogen bond N13-H···O8 2.19 Å | 1.05
4: C1-C2-C3-F4 50°; C1-C2-C5-S6 174°; C2-C5-S6-C7 166°; C11-C12-N13-H32 178°; C11-C12-Si14-C15 -58° | 1.19
5: C1-C2-C3-F4 -57°; C1-C2-C5-S6 -70°; C2-C5-S6-C7 75°; C11-C12-N13-H32 65°; C11-C12-Si14-C15 74°; hydrogen bond N13-H···O9 2.09 Å | 1.32

C[C@H](CF)[C@]1(S(C)(=O)=O)CC[C@@](N)([Si](C)(C)C)C1

1: C1-C2-C3-F4 66°; C1-C2-C5-S6 77°; C2-C5-S6-C7 -58°; C11-C12-N13-H32 -177°; C11-C12-Si14-C15 -63° | 0.00
2: C1-C2-C3-F4 66°; C1-C2-C5-S6 -53°; C2-C5-S6-C7 -49°; C11-C12-N13-H32 -178°; C11-C12-Si14-C15 175° | 0.18
3: C1-C2-C3-F4 -50°; C1-C2-C5-S6 -52°; C2-C5-S6-C7 -166°; C11-C12-N13-H32 -162°; C11-C12-Si14-C15 177° | 0.46
4: C1-C2-C3-F4 -46°; C1-C2-C5-S6 81°; C2-C5-S6-C7 -53°; C11-C12-N13-H32 -179°; C11-C12-Si14-C15 57° | 0.94
5: C1-C2-C3-F4 66°; C1-C2-C5-S6 -54°; C2-C5-S6-C7 -166°; C11-C12-N13-H32 67°; C11-C12-Si14-C15 177° | 1.81